Computed reaction enthalpies from bond strengths (isolated molecules, 298.15 K, bond dissociation enthalpies in kcal/mol, ±0.5 kcal/mol)

O=CCC=CC(=O)CF + hydrogen chloride (Cl) -> FCCl + O=CC=CCC=O; broken C-C in O=CCC=CC(=O)CF 82.7, Cl-H in hydrogen chloride (Cl) 103.0; formed C-Cl in FCCl 84.9, C-H in O=CC=CCC=O 90.7; ΔH 185.7 - 175.6 = 10.1 kcal/mol

NC(CO)CS + hydrogen bromide (Br) -> OCBr + NCCS; broken C-C in NC(CO)CS 80.4, Br-H in hydrogen bromide (Br) 87.2; formed C-Br in OCBr 68.7, C-H in NCCS 90.7; ΔH 167.6 - 159.4 = 8.2 kcal/mol

Fc1cnsc1S + ammonia (N) -> Nc1cnsc1S + hydrogen fluoride (F); broken C-F in Fc1cnsc1S 124.9, N-H in ammonia (N) 107.2; formed C-N in Nc1cnsc1S 108.1, F-H in hydrogen fluoride (F) 136.3; ΔH 232.1 - 244.4 = -12.3 kcal/mol

CC(O)=CC(C)(C)C + chloromethane (CCl) -> CC=C(C)O + CC(C)(C)Cl; broken C-C in CC(O)=CC(C)(C)C 96.6, C-Cl in chloromethane (CCl) 83.6; formed C-C in CC=C(C)O 102.3, C-Cl in CC(C)(C)Cl 85.4; ΔH 180.2 - 187.7 = -7.5 kcal/mol